**Calculated acidities of CC(C)(C)c1cccc(CCC=O)c1 (gas phase, 298.15 K, from a machine-learned potential, ±2 kJ/mol)**

ion formed: atom | deprotonation enthalpy (kJ/mol)
CC(C)(C)c1cccc(C[CH-]C=O)c1: C | 1494.0